Conformers (computed, isolated molecules, atoms numbered as in the SMILES, hydrogens last, from a machine-learned potential, ±0.4 kJ/mol):

O=S(=O)(NC[C@@H](Cl)O[C@H](O)c1nc(S)cs1)c1nn[nH]n1

conformer  shape                                                                                                                          relative energy (kJ/mol)
1          O1-S2-N4-C5 -169°; S2-N4-C5-C6 -113°; N4-C5-C6-Cl7 180°; C5-C6-O8-C9 156°; C6-O8-C9-O10 65°; hydrogen bond O10-H···N12 2.18 Å  0.00
2          O1-S2-N4-C5 176°; S2-N4-C5-C6 88°; N4-C5-C6-Cl7 60°; C5-C6-O8-C9 166°; C6-O8-C9-O10 -60°; hydrogen bond O10-H···N12 2.10 Å     7.56
3          O1-S2-N4-C5 16°; S2-N4-C5-C6 -89°; N4-C5-C6-Cl7 -180°; C5-C6-O8-C9 167°; C6-O8-C9-O10 -61°; hydrogen bond O10-H···N12 2.15 Å   11.08
4          O1-S2-N4-C5 -178°; S2-N4-C5-C6 161°; N4-C5-C6-Cl7 -67°; C5-C6-O8-C9 168°; C6-O8-C9-O10 -64°; hydrogen bond O10-H···N12 2.12 Å  12.95
5          O1-S2-N4-C5 -176°; S2-N4-C5-C6 132°; N4-C5-C6-Cl7 173°; C5-C6-O8-C9 166°; C6-O8-C9-O10 -60°; hydrogen bond O10-H···N12 2.10 Å  18.17

COC(=O)c1ccccc1/N=C/[C@@]12CCC[C@@H](C)[C@@]1(CP(C)C)N2

conformer  shape                                                                                                                                 relative energy (kJ/mol)
1          C1-O2-C3-O4 1°; O2-C3-C5-C6 22°; C9-C10-N11-C12 62°; N11-C12-C13-C14 -3°; C17-C19-C20-P21 77°                                         0.00
2          C1-O2-C3-O4 -1°; O2-C3-C5-C6 -31°; C9-C10-N11-C12 -90°; N11-C12-C13-C14 165°; C17-C19-C20-P21 77°; hydrogen bond N24-H···N11 2.10 Å   2.05
3          C1-O2-C3-O4 1°; O2-C3-C5-C6 32°; C9-C10-N11-C12 117°; N11-C12-C13-C14 20°; C17-C19-C20-P21 79°                                        4.66
4          C1-O2-C3-O4 2°; O2-C3-C5-C6 -157°; C9-C10-N11-C12 90°; N11-C12-C13-C14 9°; C17-C19-C20-P21 78°                                        7.13
5          C1-O2-C3-O4 -1°; O2-C3-C5-C6 -33°; C9-C10-N11-C12 -116°; N11-C12-C13-C14 160°; C17-C19-C20-P21 92°; hydrogen bond N24-H···N11 2.11 Å  9.20

COC(=O)c1ccccc1/N=C/[C@@]12CCC[C@@H](C)[C@]1(CP(C)C)N2

conformer  shape                                                                                                                                relative energy (kJ/mol)
1          C1-O2-C3-O4 2°; O2-C3-C5-C6 28°; C9-C10-N11-C12 49°; N11-C12-C13-C14 131°; C17-C19-C20-P21 -58°; hydrogen bond N24-H···N11 2.29 Å    0.00
2          C1-O2-C3-O4 1°; O2-C3-C5-C6 30°; C9-C10-N11-C12 49°; N11-C12-C13-C14 148°; C17-C19-C20-P21 58°                                       14.30
3          C1-O2-C3-O4 -3°; O2-C3-C5-C6 148°; C9-C10-N11-C12 -48°; N11-C12-C13-C14 146°; C17-C19-C20-P21 95°; hydrogen bond N24-H···N11 2.24 Å  21.38
4          C1-O2-C3-O4 2°; O2-C3-C5-C6 156°; C9-C10-N11-C12 53°; N11-C12-C13-C14 139°; C17-C19-C20-P21 97°; hydrogen bond N24-H···N11 2.22 Å    24.26
5          C1-O2-C3-O4 -1°; O2-C3-C5-C6 -31°; C9-C10-N11-C12 125°; N11-C12-C13-C14 -19°; C17-C19-C20-P21 -51°                                   32.01